A molecule relaxed and distorted: calculated positions (nm); atoms in the order of the SMILES, hydrogens last

**N#CC/C=C(/c1ccc(N)cc1)C1CC1**

Relaxed:
29
positions
N -0.4630 0.1916 0.0564
C -0.3974 0.1365 -0.0213
C -0.3123 0.0657 -0.1174
C -0.2020 -0.0095 -0.0481
C -0.0714 0.0194 -0.0587
C 0.0296 -0.0616 0.0131
C 0.0025 -0.1195 0.1374
C 0.0967 -0.1974 0.2029
C 0.2222 -0.2199 0.1459
N 0.3151 -0.3030 0.2086
C 0.2507 -0.1615 0.0224
C 0.1562 -0.0830 -0.0419
C -0.0222 0.1315 -0.1450
C 0.0769 0.2297 -0.0893
C -0.0643 0.2733 -0.1152
H -0.2720 0.1384 -0.1876
H -0.3758 -0.0031 -0.1734
H -0.2334 -0.0933 0.0128
H -0.0927 -0.1011 0.1853
H 0.0734 -0.2402 0.2995
H 0.4108 -0.2839 0.1842
H 0.3035 -0.3105 0.3082
H 0.3474 -0.1777 -0.0232
H 0.1814 -0.0378 -0.1369
H -0.0100 0.1071 -0.2498
H 0.1068 0.2156 0.0135
H 0.1544 0.2662 -0.1549
H -0.1282 0.2884 -0.0294
H -0.0830 0.3394 -0.1984

65.6 kJ/mol higher:
29
positions
N -0.4630 0.1916 0.0564
C -0.3974 0.1365 -0.0213
C -0.3123 0.0657 -0.1174
C -0.2020 -0.0095 -0.0481
C -0.0714 0.0194 -0.0587
C 0.0296 -0.0616 0.0131
C -0.0089 -0.1172 0.1431
C 0.0967 -0.1974 0.2029
C 0.2222 -0.2199 0.1459
N 0.3151 -0.3030 0.2086
C 0.2507 -0.1615 0.0224
C 0.1562 -0.0830 -0.0419
C -0.0222 0.1315 -0.1450
C 0.0769 0.2297 -0.0893
C -0.0643 0.2733 -0.1152
H -0.2720 0.1384 -0.1876
H -0.3758 -0.0031 -0.1734
H -0.2334 -0.0933 0.0128
H -0.0927 -0.1011 0.1853
H 0.0734 -0.2402 0.2995
H 0.4108 -0.2839 0.1842
H 0.3035 -0.3105 0.3082
H 0.3474 -0.1777 -0.0232
H 0.1814 -0.0378 -0.1369
H -0.0100 0.1071 -0.2498
H 0.1068 0.2156 0.0135
H 0.1544 0.2662 -0.1549
H -0.1282 0.2884 -0.0294
H -0.0830 0.3394 -0.1984